**Reaction thermochemistry, calculated (gas phase, 298.15 K, ±0.5 to 1.1 kcal/mol)**

reaction	type	reaction enthalpy (kcal/mol)
Cc1nncc(C(=O)Cc2nccnn2)c1C=CC=NO + hydrogen bromide (Br) = Cc1nncc(C(=O)Cc2nccnn2)c1C(Br)CC=NO	addition of hydrogen bromide to the C=C bond	-8.0
Cc1nncc(C(=O)Cc2nccnn2)c1C=CC=NO + water (O) = Cc1nncc(C(=O)Cc2nccnn2)c1C(O)CC=NO	addition of water to the C=C bond	-6.8
Cc1nncc(C(=O)Cc2nccnn2)c1C=CC=NO + chlorine (ClCl) = Cc1nncc(C(=O)C(Cl)c2nccnn2)c1C=CC=NO + hydrogen chloride (Cl)	chlorination of a saturated carbon	-22.6
Cc1nncc(C(=O)Cc2nccnn2)c1C=CC=NO + methanol (CO) = COC(O)(Cc1nccnn1)c1cnnc(C)c1C=CC=NO	addition of methanol to the carbonyl group	-11.3
COC(=O)CCCC#N + water (O) = COC(=O)CCCC(N)=O	addition of water to the C≡N bond	-17.8
COC(=O)CCCC#N + chlorine (ClCl) = COC(=O)CC(Cl)CC#N + hydrogen chloride (Cl)	chlorination of a saturated carbon	-28.3
COC(=O)CCCC#N + methane (C) = CCC#N + CCC(=O)OC	exchange of groups with methane	3.6
COC(=O)CCCC#N + methane (C) = CCCC#N + methyl acetate (COC(C)=O)	exchange of groups with methane	3.2
NC(C=O)C(=O)NCC(=O)O + hydroxylamine (NO) = NC(C=NO)C(=O)NCC(=O)O + water (O)	oxime formation	-11.3
NC(C=O)C(=O)NCC(=O)O + hydrogen cyanide (C#N) = N#CC(O)C(N)C(=O)NCC(=O)O	addition of hydrogen cyanide to the carbonyl group	-14.3
NC(C=O)C(=O)NCC(=O)O + methanol (CO) = COC(O)C(N)C(=O)NCC(=O)O	addition of methanol to the carbonyl group	-12.5
NC(C=O)C(=O)NCC(=O)O = CNC(=O)C(N)C=O + carbon dioxide (O=C=O)	loss of carbon dioxide	-6.6
C=CCNC(=O)CS + hydrogen chloride (Cl) = CC(Cl)CNC(=O)CS	addition of hydrogen chloride to the C=C bond	-19.5
C=CCNC(=O)CS + methane (C) = C=CCNC=O + CCS	exchange of groups with methane	8.7
C=CCNC(=O)CS + 1,3-butadiene (C=CC=C) = O=C(CS)NCC1CC=CCC1	Diels-Alder reaction with 1,3-butadiene	-40.9
C=CCNC(=O)CS + hydrogen bromide (Br) = O=C(CS)NCCCBr	addition of hydrogen bromide to the C=C bond	-18.1
NCc1cnccc1F + chlorine (ClCl) = NC(Cl)c1cnccc1F + hydrogen chloride (Cl)	chlorination of a saturated carbon	-32.5
NCc1cnccc1F + chlorine (ClCl) = NCc1c(F)ccnc1Cl + hydrogen chloride (Cl)	chlorination of the aromatic ring	-30.4
NCc1cnccc1F + nitric acid (O[N+](=O)[O-]) = NCc1cncc([N+](=O)[O-])c1F + water (O)	nitration of the aromatic ring with nitric acid	-21.4
NCc1cnccc1F + chlorine (ClCl) = NCc1cnc(Cl)cc1F + hydrogen chloride (Cl)	chlorination of the aromatic ring	-30.0
C=CC=CC(=C)C + hydrogen chloride (Cl) = C=CC=CC(C)(C)Cl	addition of hydrogen chloride to the C=C bond	-12.2
C=CC=CC(=C)C + ethylene (C=C) = C=CC1C=C(C)CCC1	Diels-Alder reaction with ethylene	-35.0
C=CC=CC(=C)C + methane (C) = propene (C=CC) + C=CC=CC	exchange of groups with methane	9.7
C=CC=CC(=C)C + bromine (BrBr) = C=CC=CC(C)(Br)CBr	addition of bromine to the C=C bond	-24.4
N#CCCCCC(=O)O + methane (C) = acetonitrile (CC#N) + CCCCC(=O)O	exchange of groups with methane	1.9
N#CCCCCC(=O)O + methanol (CO) = COC(=O)CCCCC#N + water (O)	esterification with methanol	-5.6
N#CCCCCC(=O)O + methane (C) = CCCCCC#N + formic acid (O=CO)	exchange of groups with methane	9.6
N#CCCCCC(=O)O = CCCCC#N + carbon dioxide (O=C=O)	loss of carbon dioxide	-6.9
OCc1nc2c(o1)CCC(Cl)C2 = OCc1nc2c(o1)CCC=C2 + hydrogen chloride (Cl)	loss of hydrogen chloride	16.2
OCc1nc2c(o1)CCC(Cl)C2 = OCc1nc2c(o1)CC=CC2 + hydrogen chloride (Cl)	loss of hydrogen chloride	13.9
OCc1nc2c(o1)CCC(Cl)C2 + methane (C) = methanol (CO) + Cc1nc2c(o1)CCC(Cl)C2	exchange of groups with methane	3.8
OCc1nc2c(o1)CCC(Cl)C2 + chlorine (ClCl) = OC(Cl)c1nc2c(o1)CCC(Cl)C2 + hydrogen chloride (Cl)	chlorination of a saturated carbon	-31.2
CS(=O)(=O)C=CCC(F)(F)F + methane (C) = C=CS(C)(=O)=O + CCC(F)(F)F	exchange of groups with methane	3.0
CS(=O)(=O)C=CCC(F)(F)F + 1,3-butadiene (C=CC=C) = CS(=O)(=O)C1CC=CCC1CC(F)(F)F	Diels-Alder reaction with 1,3-butadiene	-41.4
CS(=O)(=O)C=CCC(F)(F)F + chlorine (ClCl) = O=S(=O)(C=CCC(F)(F)F)CCl + hydrogen chloride (Cl)	chlorination of a saturated carbon	-22.6
CS(=O)(=O)C=CCC(F)(F)F + hydrogen chloride (Cl) = CS(=O)(=O)CC(Cl)CC(F)(F)F	addition of hydrogen chloride to the C=C bond	-13.9
O=C(C=C(O)CCO)CB(O)O + hydrogen chloride (Cl) = O=C(CB(O)O)CC(O)(Cl)CCO	addition of hydrogen chloride to the C=C bond	-1.5
O=C(C=C(O)CCO)CB(O)O + hydrogen bromide (Br) = O=C(CB(O)O)C(Br)C(O)CCO	addition of hydrogen bromide to the C=C bond	2.4
O=C(C=C(O)CCO)CB(O)O + hydroxylamine (NO) = OCCC(O)=CC(CB(O)O)=NO + water (O)	oxime formation	-2.0
O=C(C=C(O)CCO)CB(O)O + methane (C) = CC(O)=CC(=O)CB(O)O + ethanol (CCO)	exchange of groups with methane	1.9
CC(=O)NC1CCCC2CCC21 + chlorine (ClCl) = CC(=O)NC1CC(Cl)CC2CCC21 + hydrogen chloride (Cl)	chlorination of a saturated carbon	-31.4
CC(=O)NC1CCCC2CCC21 + hydrogen ([H][H]) = CC(=O)NC1CCCCCCC1	opening of the four-membered ring with hydrogen	-22.1
CC(=O)NC1CCCC2CCC21 + methane (C) = ethane (CC) + O=CNC1CCCC2CCC21	exchange of groups with methane	8.7
CC(=O)NC1CCCC2CCC21 + water (O) = acetic acid (CC(=O)O) + NC1CCCC2CCC12	hydrolysis of the C(=O)-N bond	6.1